Calculated positions (Å) and forces (eV/Å, ±0.009), distorted molecules. Atoms in the order of the SMILES, hydrogens last

## O=C1OC[C@H](CF)[C@H]1C(F)(F)F

Energy above the relaxed shape: 9.44 eV

atom	x (Å)	y (Å)	z (Å)	Fx (eV/Å)	Fy (eV/Å)	Fz (eV/Å)
O1	0.65	2.19	1.54	26.28	25.47	23.52
C2	0.01	1.70	1.00	-24.80	-24.58	-20.61
O3	-1.24	1.86	0.58	-2.68	-0.60	-1.60
C4	-1.75	0.49	-0.24	-0.62	4.17	0.93
C5	-0.40	-0.05	-0.66	-2.24	-5.95	10.89
C6	-0.51	-1.61	-0.82	-8.17	1.25	2.13
F7	-0.99	-2.19	0.45	0.21	0.83	-0.09
C8	0.42	0.30	0.68	3.62	-2.66	-5.39
C9	2.00	0.40	0.08	-2.70	-7.09	7.86
F10	2.90	0.42	1.40	-1.75	1.00	-4.10
F11	2.32	-0.93	-0.35	-0.09	2.94	-0.02
F12	2.05	1.24	-0.79	2.29	2.95	-2.72
H13	-2.24	1.07	-1.09	0.08	-1.30	1.17
H14	-2.48	0.02	0.53	1.67	0.39	-1.65
H15	-0.23	0.09	-1.55	2.83	3.47	-8.56
H16	0.19	-2.30	-0.93	3.94	-1.82	-1.82
H17	-1.54	-1.84	-1.43	2.89	0.56	0.48
H18	0.49	-0.55	1.40	-0.73	1.00	-0.40

## C[Si](C)(C)[C@H]1[C@H]2[C@H](C(F)F)[C@H]21

Energy above the relaxed shape: 10.24 eV

atom	x (Å)	y (Å)	z (Å)	Fx (eV/Å)	Fy (eV/Å)	Fz (eV/Å)
C1	2.30	-1.98	-0.94	-0.05	1.89	10.32
Si2	0.62	-1.21	-0.22	5.07	3.13	3.74
C3	0.69	-1.43	1.81	-7.89	-2.44	-7.67
C4	-0.73	-1.89	-1.01	-7.37	-1.89	2.60
C5	0.75	0.74	-0.65	2.90	-5.39	0.62
C6	-0.23	1.65	-0.99	-4.09	-0.99	2.97
C7	-1.17	1.40	0.51	10.54	23.02	-7.36
C8	-2.03	2.74	0.70	3.38	-4.36	-11.72
F9	-3.39	2.31	0.10	2.47	1.82	0.97
F10	-2.17	2.98	1.83	-2.99	2.44	12.24
C11	0.40	1.82	0.25	-1.41	1.79	3.15
H12	2.21	-1.69	-1.79	-0.61	2.03	-10.82
H13	2.24	-2.90	-0.58	-0.36	-4.60	0.14
H14	3.26	-1.64	-0.53	-0.48	0.65	0.12
H15	0.66	-2.45	1.92	-0.15	-2.45	0.64
H16	1.42	-1.06	2.19	8.27	4.49	4.23
H17	-0.24	-1.00	2.08	-0.93	0.41	0.90
H18	-0.96	-2.95	-0.98	0.60	-0.65	0.74
H19	-2.05	-1.56	-0.60	4.16	-0.32	-1.36
H20	-0.66	-1.81	-2.01	-0.09	1.23	-3.90
H21	1.72	0.91	-1.09	0.68	0.20	-0.60
H22	-0.58	2.09	-1.81	-1.09	2.08	-2.87
H23	-1.49	0.66	0.67	-7.44	-18.59	3.97
H24	-1.40	3.70	0.31	-2.14	-2.08	-0.94
H25	1.03	2.69	0.61	-0.99	-1.40	-0.11

## C[S@](=O)/C=C\C(=O)CCCO

Energy above the relaxed shape: 4.44 eV

atom	x (Å)	y (Å)	z (Å)	Fx (eV/Å)	Fy (eV/Å)	Fz (eV/Å)
C1	2.53	-2.00	1.60	-5.35	-1.80	1.08
S2	2.18	-0.32	1.99	-3.56	0.61	-7.51
O3	2.86	-0.06	3.16	3.01	1.27	6.78
C4	0.25	-0.41	2.37	17.30	0.29	13.64
C5	-0.55	-0.54	1.58	-17.61	0.90	-10.69
C6	-0.45	-0.25	0.13	3.21	-3.94	-3.25
O7	0.60	-0.72	-0.45	-2.74	1.97	1.58
C8	-1.65	0.15	-0.69	-2.35	-0.38	0.68
C9	-1.51	0.44	-2.20	-0.09	-2.45	2.23
C10	-0.68	1.56	-2.42	3.96	2.31	2.07
O11	-1.38	2.69	-1.95	-0.78	0.23	-0.17
H12	2.14	-2.55	2.52	0.81	0.36	-1.26
H13	1.86	-2.31	0.73	1.26	0.41	0.93
H14	3.53	-2.16	1.49	2.60	-0.19	-0.48
H15	0.40	-0.46	3.46	-1.26	0.14	-0.52
H16	-1.70	-0.39	2.06	2.40	-0.76	-1.66
H17	-2.43	-0.71	-0.57	1.30	1.46	0.14
H18	-2.04	1.02	-0.19	-0.58	0.23	0.17
H19	-2.42	0.67	-2.73	-0.70	-0.44	0.33
H20	-1.09	-0.49	-2.50	0.50	-0.57	-1.30
H21	-0.37	1.67	-3.40	0.06	0.29	-2.68
H22	0.36	1.64	-1.90	-1.62	-1.13	-0.30
H23	-0.72	3.35	-1.97	0.23	1.19	0.18